## Isomers of C13H11F3O2, computed (gas phase, 298.15 K, from a machine-learned potential, ±1.2 kJ/mol)

isomer	enthalpy above the lowest of these (kJ/mol)
C=C[C@H](C=O)O/C=C/c1ccc(C(F)(F)F)cc1	0.0
C=C[C@H](C=O)O/C=C\c1ccc(C(F)(F)F)cc1	0.2